Electron affinities of radicals, computed (isolated molecules, 298.15 K, ±0.02 eV)

radical,anion,electron affinity (eV)
[CH2]C(=O)NCN(C)N=O,[CH2-]C(=O)NCN(C)N=O,1.945
CC(=O)[CH]N(C)N=O,CC(=O)[CH-]N(C)N=O,2.186
[CH2]C(=O)CCN(C)N=O,[CH2-]C(=O)CCN(C)N=O,2.376
[CH2]C(=O)CN(C)N=O,[CH2-]C(=O)CN(C)N=O,2.450
CC(=O)[CH]CN(C)N=O,CC(=O)[CH-]CN(C)N=O,2.535
CC(=O)[N]CN(C)N=O,CC(=O)[N-]CN(C)N=O,3.346